Tautomeric equilibria, computed (isolated molecules, 298.15 K, machine-learned potential, ±0.4 kcal/mol)

tautomer A	tautomer B	ΔH (A to B) (kcal/mol)	ΔG (A to B) (kcal/mol)
C=CC1CCC1CN=O	C=CC1CCC1C=NO	-15.4	-15.1